Distorted molecules: calculated forces (eV/Å, ±0.009) and positions (Å); atoms in the order of the SMILES, hydrogens last

## O=C(O)/C=C/C(=O)CCF

Energy above the relaxed shape: 6.966 eV

atom Fx Fy Fz x y z
O1 -11.983 -1.135 -35.704 -2.857 1.773 -1.035
C2 12.577 0.978 37.523 -2.517 1.781 -0.116
O3 2.167 -1.406 1.161 -3.137 2.557 0.923
C4 -7.703 4.129 -4.726 -1.276 1.031 0.637
C5 5.619 -4.200 -2.952 -0.684 0.339 -0.188
C6 -6.739 -1.972 -19.214 0.607 -0.332 0.411
O7 5.852 1.358 18.810 1.022 -0.374 1.386
C8 2.538 1.467 -0.455 1.293 -1.215 -0.609
C9 2.294 2.911 -6.687 2.543 -1.847 0.024
F10 -1.216 1.348 2.669 3.173 -2.681 -1.087
H11 -1.842 1.292 -1.002 -3.805 3.050 0.523
H12 1.355 1.273 6.629 -1.098 1.244 1.543
H13 0.224 -0.167 0.974 -0.929 0.270 -1.268
H14 0.146 0.328 -0.417 1.596 -0.604 -1.446
H15 -1.249 -1.502 -0.455 0.674 -1.932 -1.036
H16 -0.622 -0.318 -0.746 3.332 -1.160 0.398
H17 -1.416 -4.383 4.592 2.215 -2.347 0.773

Bond to hydrogen, length, relaxed length, force on H away from its neighbour:
O3–H11 0.922 0.966 2.461
C4–H12 0.948 1.080 6.879
C5–H13 1.110 1.084 -0.987
C8–H14 1.080 1.093 0.550
C8–H15 1.039 1.093 1.968
C9–H16 1.111 1.087 -0.889
C9–H17 0.958 1.087 6.360

## CS[C@@H]1C[C@H]1C(C)C

Energy above the relaxed shape: 7.577 eV

atom Fx Fy Fz x y z
C1 -7.700 -3.890 1.618 2.757 -1.581 0.204
S2 1.893 -4.362 1.038 1.976 -1.164 1.914
C3 0.107 9.155 -4.629 0.792 -0.121 1.574
C4 -2.310 -0.386 7.256 -0.637 0.080 1.922
C5 1.766 -7.682 -4.828 -0.437 -0.125 0.575
C6 -5.218 -6.597 -0.292 -0.688 0.880 -0.589
C7 -1.149 2.263 -1.668 -2.317 0.652 -0.752
C8 -1.669 -4.177 0.611 -0.032 0.674 -1.899
H9 3.959 -3.995 0.899 3.244 -2.389 0.412
H10 4.637 9.313 -1.833 2.969 -0.703 0.125
H11 -0.843 -0.469 -0.185 2.017 -1.769 -0.544
H12 -1.974 -2.640 1.376 1.418 1.033 1.166
H13 2.078 -1.665 -0.487 -1.257 1.022 2.297
H14 -0.998 2.169 -2.639 -0.727 -0.849 2.754
H15 -0.147 3.766 0.584 -0.534 -1.410 0.248
H16 1.023 6.184 2.097 -0.572 1.610 0.031
H17 1.296 -1.725 -1.790 -2.928 1.075 0.182
H18 1.420 -0.882 1.755 -2.790 1.327 -1.630
H19 0.588 1.252 1.802 -2.592 -0.365 -1.237
H20 -0.315 0.632 -1.192 -0.322 1.408 -2.588
H21 0.165 3.445 0.626 -0.232 -0.521 -2.247
H22 3.388 0.294 -0.118 0.957 0.672 -1.675

Bond to hydrogen, length, relaxed length, force on H away from its neighbour:
C1–H9 0.966 1.088 5.531
C1–H10 0.907 1.088 10.262
C1–H11 1.069 1.088 0.796
C3–H12 1.375 1.084 -3.523
C4–H13 1.188 1.081 -2.557
C4–H14 1.250 1.080 -3.296
C5–H15 1.329 1.085 -3.773
C6–H16 0.965 1.096 6.150
C7–H17 1.194 1.089 -2.675
C7–H18 1.204 1.090 -2.332
C7–H19 1.160 1.092 -1.991
C8–H20 1.048 1.090 1.314
C8–H21 1.261 1.091 -3.465
C8–H22 1.014 1.090 3.278

## C/N=C(\CN(C)C)c1ccccc1

Energy above the relaxed shape: 0.378 eV

atom Fx Fy Fz x y z
C1 -0.744 0.809 0.201 -2.709 -0.351 1.516
N2 -0.512 0.217 0.667 -1.866 0.612 0.826
C3 0.729 -0.557 -1.096 -0.905 0.228 0.104
C4 0.032 -1.306 1.744 -0.577 -1.218 -0.221
N5 -1.482 1.036 1.710 0.734 -1.642 0.369
C6 1.570 -1.035 -0.397 0.630 -1.564 1.859
C7 -0.188 0.856 0.033 1.059 -2.988 -0.027
C8 0.252 0.465 -0.015 -0.071 1.248 -0.585
C9 -1.819 0.082 0.731 -0.379 2.607 -0.470
C10 1.456 -0.987 -0.803 0.320 3.593 -1.121
C11 -1.180 -1.873 1.232 1.432 3.257 -1.908
C12 0.950 1.298 -0.866 1.763 1.893 -1.990
C13 -0.700 -0.328 0.600 1.043 0.915 -1.363
H14 0.308 -0.211 0.195 -2.168 -1.063 2.117
H15 -0.050 -0.079 -0.157 -3.341 -0.902 0.824
H16 0.322 -0.374 -0.249 -3.381 0.226 2.175
H17 0.933 0.798 -0.513 -1.411 -1.908 0.154
H18 -0.209 0.115 -0.916 -0.463 -1.376 -1.269
H19 -0.288 0.456 -0.132 0.398 -0.577 2.213
H20 0.051 0.254 -0.374 -0.065 -2.303 2.308
H21 -0.776 0.127 -0.244 1.647 -1.803 2.259
H22 -0.557 -0.521 0.153 0.331 -3.715 0.289
H23 0.715 -0.290 0.193 2.007 -3.239 0.393
H24 0.163 -0.481 -0.900 1.121 -2.952 -1.089
H25 0.870 -0.331 -0.336 -1.289 2.888 0.104
H26 -0.613 1.349 0.271 0.077 4.604 -1.035
H27 0.713 0.935 -0.684 2.016 3.985 -2.376
H28 -0.046 -0.068 0.011 2.636 1.618 -2.569
H29 0.100 -0.358 -0.057 1.367 -0.101 -1.426

Bond to hydrogen, length, relaxed length, force on H away from its neighbour:
C1–H14 1.077 1.092 0.403
C1–H15 1.087 1.092 0.169
C1–H16 1.104 1.086 -0.540
C4–H17 1.146 1.098 -1.328
C4–H18 1.066 1.093 0.861
C6–H19 1.074 1.089 0.438
C6–H20 1.109 1.102 -0.353
C6–H21 1.119 1.088 -0.820
C7–H22 1.076 1.102 0.774
C7–H23 1.067 1.088 0.780
C7–H24 1.064 1.089 0.891
C9–H25 1.112 1.080 -0.969
C10–H26 1.043 1.080 1.472
C11–H27 1.044 1.081 1.357
C12–H28 1.083 1.081 -0.026
C13–H29 1.068 1.080 0.374

## CS(=O)(=O)[C@@H]1O[C@H]1C=O

Energy above the relaxed shape: 9.680 eV

atom Fx Fy Fz x y z
C1 -14.810 -13.357 -11.503 -0.245 -1.320 1.986
S2 11.003 -21.449 -12.795 -1.164 -0.539 0.504
O3 1.727 4.808 4.578 -1.796 -1.637 -0.517
O4 -10.570 18.595 10.312 -1.593 0.406 1.194
C5 -4.309 -6.694 1.144 0.405 -0.013 -0.486
O6 2.833 -0.099 3.205 1.243 0.742 0.210
C7 -3.449 6.612 -1.236 0.454 1.308 -0.728
C8 -13.297 8.659 1.620 1.183 1.602 -1.987
O9 11.552 -4.677 -4.038 2.136 1.277 -2.374
H10 -0.170 2.826 1.619 0.137 -2.396 1.312
H11 12.430 5.512 7.815 0.464 -1.081 2.404
H12 1.935 3.166 -0.323 -1.064 -2.162 2.439
H13 0.585 0.077 -0.286 0.660 -0.863 -1.094
H14 3.139 -1.551 -1.719 -0.529 1.991 -0.286
H15 1.400 -2.427 1.606 0.426 2.631 -2.731

Bond to hydrogen, length, relaxed length, force on H away from its neighbour:
C1–H10 1.326 1.087 -3.165
C1–H11 0.857 1.087 15.632
C1–H12 1.259 1.087 -3.493
C5–H13 1.076 1.084 0.239
C7–H14 1.276 1.083 -3.844
C8–H15 1.478 1.101 -3.214